Geometry, calculated (gas phase, Å, at the energy minimum)

35
C11H20N2O2
N 1.928 0.268 1.608
H 2.469 1.673 0.115
C -0.960 -0.514 1.632
H 0.610 2.481 -1.576
H -0.647 0.184 2.407
H 1.860 -0.681 -0.301
C 1.334 -0.667 0.667
H -2.346 -0.113 -3.269
H 1.045 -2.779 0.450
C -1.718 -0.833 -1.356
H 2.872 -0.023 1.830
H 1.037 0.793 -1.791
C 1.370 -2.082 1.229
H -2.015 -0.329 1.413
H 2.390 -2.335 1.522
O -0.505 -1.121 -0.678
N 0.539 2.022 0.946
C -0.781 -1.943 2.114
H 2.415 2.279 1.787
H -1.318 -2.106 3.046
C -0.120 -0.252 0.385
C -0.941 1.315 -2.482
H -1.767 1.942 -2.132
H -1.241 1.546 0.052
H -0.645 1.711 -3.455
C 1.925 1.614 1.077
C 0.223 1.461 -1.503
H 0.490 3.000 0.694
H -0.691 -0.701 -3.202
C -1.437 -0.114 -2.663
O 0.578 -2.233 2.386
H -2.195 -1.794 -1.553
H -1.163 -2.645 1.363
C -0.197 1.230 -0.040
H -2.398 -0.254 -0.725
SMILES: C1CC[C@@H]2NCN[C@H]3COCC[C@@]23OC1

35
C11H20N2O2
H -1.649 2.006 -1.566
H -2.884 1.012 -2.278
C -1.948 0.968 -1.721
H -1.087 -0.763 -2.726
H -2.405 1.040 0.404
O 2.594 1.091 1.589
C -1.096 -0.627 0.096
C 1.055 -0.697 1.318
H 1.439 -2.652 1.766
H 1.956 2.918 1.063
H -3.123 -0.316 -0.437
H -2.381 -1.472 1.442
C 1.856 1.902 0.688
H 1.221 0.172 -2.954
C -0.586 -2.413 1.621
H 3.079 -0.807 2.058
H -0.110 2.165 -0.129
H -0.938 -3.274 1.038
O 0.994 -0.208 -1.021
N 0.792 -2.120 1.200
C 0.381 1.510 0.589
H 0.732 1.587 -2.028
C -0.889 0.303 -2.603
H 2.959 -0.509 0.307
H -0.964 -1.417 -0.654
N -1.403 -1.221 1.393
H -0.958 0.747 -3.599
C 2.514 -0.295 1.280
H -0.113 1.650 1.552
H -0.655 -2.663 2.685
C 0.296 0.034 0.200
C 0.558 0.511 -2.160
H 2.312 1.852 -0.307
H 0.667 -0.300 2.262
C -2.215 0.288 -0.364
SMILES: C1CC[C@@H]2NCN[C@H]3COCC[C@]23OC1

24
C7H14N2O
H 3.451 1.631 -0.371
H 0.788 -0.841 -1.153
C 0.332 0.970 0.009
H -2.911 0.227 -0.817
H -0.823 -2.565 1.569
C 2.553 1.283 0.130
H 1.359 -2.014 0.970
H -1.485 2.017 -0.340
N 1.366 1.939 -0.351
H 2.637 1.433 1.208
O 2.402 -0.121 -0.138
H 1.416 2.002 -1.363
C -1.881 -0.093 -0.651
H 0.160 1.070 1.083
H -0.698 -2.504 -0.190
H -1.646 -0.777 -1.470
C 1.017 -0.397 -0.170
H -1.768 -0.223 1.522
C -0.972 1.142 -0.739
C -1.807 -0.889 0.658
H -2.729 -1.467 0.750
C -0.657 -1.894 0.726
H -0.762 1.356 -1.791
N 0.657 -1.286 0.917
SMILES: C1CC[C@@H]2NCO[C@H]2NC1

23
C7H13NOS
C 0.886 -1.076 -0.138
H -0.133 -2.794 -0.920
C -2.205 -0.426 0.562
C -1.553 -1.774 0.292
C -0.205 1.306 -0.144
H -0.914 1.364 -0.972
O 0.359 2.576 0.089
H 1.775 -1.559 -0.545
H 2.186 3.028 0.942
C 1.001 0.399 -0.460
S -1.153 0.828 1.335
C 1.795 2.433 0.122
H -3.046 -0.551 1.244
H 2.191 2.794 -0.828
H -0.677 -1.293 -1.625
H 1.987 0.786 1.255
H -2.325 -2.440 -0.103
C -0.375 -1.758 -0.681
H 0.924 -1.205 0.946
N 2.090 1.036 0.276
H -1.220 -2.202 1.241
H 1.212 0.523 -1.528
H -2.602 0.003 -0.361
SMILES: C1CC[C@@H]2NCO[C@@H]2SC1

25
C8H15NO
H -1.102 -1.394 -0.140
H -2.215 0.673 2.796
C 1.217 0.781 -1.181
C 0.782 -1.687 -1.116
N -0.428 -0.151 2.160
C -0.055 -1.516 0.146
H 2.278 0.639 -0.956
H 1.340 -0.551 -2.869
H -2.294 -0.234 1.269
H 1.145 1.690 -1.784
C 0.412 -0.316 0.966
C 0.729 -0.429 -1.974
H -1.540 0.845 -0.700
H -0.915 2.493 -0.550
C -1.695 0.460 1.866
H -0.005 -2.402 0.779
O -1.604 1.699 1.176
H 1.423 -0.539 1.318
C -0.946 1.517 -0.067
C 0.465 0.977 0.135
H 0.060 0.428 2.832
H 1.822 -1.890 -0.840
H -0.297 -0.268 -2.316
H 0.431 -2.551 -1.682
H 0.993 1.727 0.733
SMILES: C1CC[C@@H]2NCOC[C@@H]2C1

34
C11H20N2S
C -0.555 -0.401 2.136
C 1.185 1.622 0.161
H -1.293 -0.235 2.920
H 0.711 0.709 3.456
C -0.472 -0.286 -0.485
H 0.082 -2.369 -0.274
N -2.419 -1.124 0.774
H 0.193 0.683 -2.992
H 2.097 -2.231 -1.772
C 0.670 0.488 2.389
H 0.606 -1.794 -2.592
H -2.054 -2.070 0.827
C -1.300 -0.188 0.825
H 1.445 1.800 -2.471
H -0.605 1.777 -1.004
C -3.070 -0.934 -0.493
C 0.200 1.048 -0.865
C 0.567 -1.412 -0.479
S -1.761 -0.667 -1.761
C 1.307 -1.481 -1.816
H -3.702 -0.050 -0.453
H 2.094 1.013 0.184
C 0.928 0.876 -2.209
C 0.714 1.797 1.603
H 1.587 -0.061 2.166
H 2.681 0.009 -1.634
H 1.489 2.597 -0.229
H -0.254 2.304 1.635
H 1.292 -1.231 0.319
H 1.421 2.464 2.099
H -1.746 0.812 0.826
N 1.897 -0.214 -2.232
H -3.668 -1.797 -0.770
H -0.267 -1.453 2.210
SMILES: C1CC[C@@H]2NCS[C@]23CCNC[C@@H]3C1